**Conformers (computed, isolated molecules, atoms numbered as in the SMILES, hydrogens last, machine-learned potential, ±0.1 kcal/mol)**

N#CCC(=O)/N=C\C1CCC1:

| conformer | shape | ΔE (kcal/mol) |
| --- | --- | --- |
| 1 | C2-C3-C4-O5 -125°; C3-C4-N6-C7 -103°; N6-C7-C8-C9 130° | 0.00 |
| 2 | C2-C3-C4-O5 -145°; C3-C4-N6-C7 -113°; N6-C7-C8-C9 121° | 0.59 |
| 3 | C2-C3-C4-O5 -146°; C3-C4-N6-C7 -106°; N6-C7-C8-C9 -81° | 1.97 |

O=S(=O)(CC(F)(F)F)NCO:

| conformer | shape | ΔE (kcal/mol) |
| --- | --- | --- |
| 1 | O1-S2-C4-C5 -176°; S2-C4-C5-F6 67°; O1-S2-N9-C10 138°; S2-N9-C10-O11 -71°; N9-C10-O11-H17 72° | 0.00 |
| 2 | O1-S2-C4-C5 47°; S2-C4-C5-F6 52°; O1-S2-N9-C10 176°; S2-N9-C10-O11 72°; N9-C10-O11-H17 75° | 0.62 |
| 3 | O1-S2-C4-C5 176°; S2-C4-C5-F6 51°; O1-S2-N9-C10 27°; S2-N9-C10-O11 57°; N9-C10-O11-H17 -91° | 1.23 |
| 4 | O1-S2-C4-C5 -70°; S2-C4-C5-F6 -64°; O1-S2-N9-C10 144°; S2-N9-C10-O11 -71°; N9-C10-O11-H17 69°; hydrogen bond O11-H···O3 2.26 Å | 1.33 |
| 5 | O1-S2-C4-C5 -58°; S2-C4-C5-F6 -171°; O1-S2-N9-C10 -9°; S2-N9-C10-O11 -64°; N9-C10-O11-H17 85° | 3.54 |